**Geometry, calculated (isolated molecules, Å, at the energy minimum)**

COC/N=C\CCl, C4H8ClNO

Rotational constants (GHz): 4.717, 1.018, 0.924

15
COC/N=C\CCl
C -1.5744 -0.0115 1.2239
O -0.1816 -0.2678 1.2232
C 0.5682 0.8797 0.9101
N 0.4978 1.3083 -0.4801
C 0.5875 0.4339 -1.3959
C 0.7685 -1.0540 -1.2341
Cl 1.5813 -1.7108 -2.6819
H -1.8222 0.7758 1.9401
H -1.9263 0.2895 0.2346
H -2.0661 -0.9336 1.5179
H 0.2323 1.7174 1.5241
H 1.6069 0.6546 1.1571
H 0.5417 0.7831 -2.4247
H -0.1884 -1.5604 -1.1432
H 1.3749 -1.3041 -0.3711

NS(=O)(=O)CCc1ccc([C@](O)(C=O)c2cnccn2)cc1, C14H15N3O4S

Rotational constants (GHz): 0.537, 0.100, 0.092

37
NS(=O)(=O)CCc1ccc([C@](O)(C=O)c2cnccn2)cc1
N -3.1776 5.0461 -0.6251
S -3.9566 3.5982 -0.5062
O -4.8138 3.6523 0.6346
O -4.4566 3.2782 -1.8063
C -2.6441 2.4716 -0.1327
C -1.6117 2.3625 -1.2499
C -0.5447 1.3660 -0.8860
C -0.6592 0.0297 -1.2632
C 0.3029 -0.9022 -0.8936
C 1.4054 -0.5091 -0.1330
C 2.4925 -1.5114 0.2508
O 3.4524 -0.9247 1.0833
C 3.1789 -1.9473 -1.0472
O 4.3539 -1.7328 -1.2155
C 1.9014 -2.7336 0.9347
C 1.9911 -2.8903 2.3199
N 1.4559 -3.9369 2.9442
C 0.8414 -4.8357 2.1716
C 0.7623 -4.6888 0.7951
N 1.2884 -3.6344 0.1673
C 1.5302 0.8257 0.2436
C 0.5599 1.7489 -0.1280
H -3.4643 5.6709 0.1148
H -3.3082 5.4494 -1.5416
H -3.1450 1.5189 0.0431
H -2.2011 2.8069 0.8042
H -2.1146 2.0610 -2.1679
H -1.1652 3.3428 -1.4194
H -1.5081 -0.2866 -1.8563
H 0.1904 -1.9363 -1.1877
H 4.2840 -0.9596 0.5860
H 2.5508 -2.4374 -1.7996
H 2.5054 -2.1554 2.9203
H 0.4030 -5.6924 2.6647
H 0.2680 -5.4294 0.1812
H 2.3842 1.1312 0.8281
H 0.6685 2.7840 0.1717

NC(=O)CC#CCl, C4H4ClNO

Rotational constants (GHz): 8.410, 0.794, 0.728

11
NC(=O)CC#CCl
N -1.2499 -0.3270 -0.9247
C -1.0063 -0.7835 0.3233
O -1.7463 -1.5369 0.9212
C 0.2851 -0.3008 0.9822
C 1.1150 0.5980 0.1879
C 1.7803 1.3366 -0.4940
Cl 2.6991 2.3398 -1.4060
H -2.0965 -0.6152 -1.3786
H -0.6196 0.3054 -1.3803
H -0.0071 0.1783 1.9163
H 0.8461 -1.1948 1.2525

ON[C@]12CN[C@H]1NC[C@@H]2Br, C5H10BrN3O

Rotational constants (GHz): 1.455, 0.839, 0.613

20
ON[C@]12CN[C@H]1NC[C@@H]2Br
O 1.9291 1.5453 1.2978
N 1.6693 0.1506 1.0288
C 0.3900 0.0950 0.3761
C -0.7926 0.2673 1.3514
N -1.1511 -1.1566 1.1701
C -0.1722 -1.3388 0.0902
N -0.7487 -1.3384 -1.2420
C -0.9609 0.0686 -1.5913
C 0.1852 0.8438 -0.9396
Br 1.7756 0.6762 -2.0735
H 2.1284 1.5397 2.2363
H 2.3800 -0.0879 0.3417
H -1.5458 0.9871 1.0245
H -0.4817 0.5077 2.3659
H -2.1009 -1.3406 0.8760
H 0.4847 -2.1958 0.2257
H -0.0876 -1.7474 -1.8910
H -1.9029 0.4095 -1.1556
H -1.0182 0.2050 -2.6666
H 0.0202 1.9098 -0.8249